## Computed bonds broken and formed (isolated molecules, 298.15 K, bond dissociation enthalpies in kcal/mol, machine-learned potential, ±0.6 kcal/mol)

C=CC(Br)OCC=Cc1ccccc1 + Cl → C=CC(Br)OC(Cl)C=Cc1ccccc1 + [H][H]: ΔH 12.5 kcal/mol
  broken: C-H in C=CC(Br)OCC=Cc1ccccc1 79.4, Cl-H in Cl 103.0
  formed: C-Cl in C=CC(Br)OC(Cl)C=Cc1ccccc1 65.8, H-H in [H][H] 104.1